## Conformers (computed, gas phase, atoms numbered as in the SMILES, hydrogens last, machine-learned potential, ±0.004 eV)

### CO[C@]12CCCCN[C@@H]1O[C@@H](O)C2

| conformer | shape | ΔE (eV) |
| --- | --- | --- |
| 1 | C1-O2-C3-C4 178°; O10-C11-O12-H28 -59° | 0.000 |
| 2 | C1-O2-C3-C4 -172°; O10-C11-O12-H28 -57° | 0.025 |
| 3 | C1-O2-C3-C4 -178°; O10-C11-O12-H28 63° | 0.176 |
| 4 | C1-O2-C3-C4 -60°; O10-C11-O12-H28 -62° | 0.177 |

### CO[C@]12CCCCS[C@]1(NC(=O)c1ccc(P(C)C)cc1)OCC2

| conformer | shape | ΔE (eV) |
| --- | --- | --- |
| 1 | C1-O2-C3-C4 -168°; S8-C9-N10-C11 -165°; C9-N10-C11-O12 -16°; N10-C11-C13-C14 -26°; C15-C16-P17-C18 -172° | 0.000 |
| 2 | C1-O2-C3-C4 -67°; S8-C9-N10-C11 -166°; C9-N10-C11-O12 -21°; N10-C11-C13-C14 156°; C15-C16-P17-C18 -48° | 0.042 |
| 3 | C1-O2-C3-C4 -52°; S8-C9-N10-C11 -170°; C9-N10-C11-O12 -16°; N10-C11-C13-C14 22°; C15-C16-P17-C18 -128° | 0.116 |
| 4 | C1-O2-C3-C4 -172°; S8-C9-N10-C11 -57°; C9-N10-C11-O12 -11°; N10-C11-C13-C14 -159°; C15-C16-P17-C18 -69° | 0.175 |
| 5 | C1-O2-C3-C4 -49°; S8-C9-N10-C11 54°; C9-N10-C11-O12 14°; N10-C11-C13-C14 -18°; C15-C16-P17-C18 -125° | 0.235 |

### CO[C@]12CCCCS[C@@]1(NC(=O)c1ccc(P(C)C)cc1)OCC2

| conformer | shape | ΔE (eV) |
| --- | --- | --- |
| 1 | C1-O2-C3-C4 -58°; S8-C9-N10-C11 40°; C9-N10-C11-O12 -149°; N10-C11-C13-C14 43°; C15-C16-P17-C18 -131°; hydrogen bond N10-H···O2 1.95 Å | 0.000 |
| 2 | C1-O2-C3-C4 -59°; S8-C9-N10-C11 42°; C9-N10-C11-O12 -143°; N10-C11-C13-C14 43°; C15-C16-P17-C18 -68°; hydrogen bond N10-H···O2 2.04 Å | 0.001 |
| 3 | C1-O2-C3-C4 -65°; S8-C9-N10-C11 -170°; C9-N10-C11-O12 149°; N10-C11-C13-C14 -47°; C15-C16-P17-C18 8° | 0.078 |
| 4 | C1-O2-C3-C4 -59°; S8-C9-N10-C11 -47°; C9-N10-C11-O12 -8°; N10-C11-C13-C14 -159°; C15-C16-P17-C18 -71° | 0.115 |
| 5 | C1-O2-C3-C4 43°; S8-C9-N10-C11 -49°; C9-N10-C11-O12 -7°; N10-C11-C13-C14 -28°; C15-C16-P17-C18 167° | 0.154 |